Relaxed molecules, calculated positions (Å). Atoms in the order of the SMILES, hydrogens last

**CCC(=O)C(=O)CBr**

atom  x (Å)   y (Å)   z (Å)
C1    1.556   1.868   -0.432
C2    0.165   1.269   -0.342
C3    0.167   -0.106  0.255
O4    1.155   -0.690  0.640
C5    -1.199  -0.786  0.428
O6    -2.213  -0.131  0.479
C7    -1.182  -2.285  0.559
Br8   -0.831  -2.982  -1.221
H9    2.208   1.243   -1.037
H10   1.514   2.860   -0.877
H11   2.005   1.951   0.555
H12   -0.311  1.189   -1.324
H13   -0.516  1.882   0.251
H14   -0.369  -2.629  1.188
H15   -2.151  -2.653  0.874

Angles: C1–C2–C3 113°, C2–C3–O4 125°, C2–C3–C5 117°, O4–C3–C5 118°, C3–C5–O6 121°, C3–C5–C7 116°, O6–C5–C7 123°, C5–C7–Br8 106°

**N#Cc1ccc([C@@H]2NC(=O)[C@@H]2[N+](=O)[O-])cc1**

atom  x (Å)   y (Å)   z (Å)
N1    -2.043  1.715   4.655
C2    -1.516  1.302   3.712
C3    -0.855  0.787   2.546
C4    -0.619  -0.584  2.433
C5    0.028   -1.074  1.310
C6    0.437   -0.209  0.294
C7    1.097   -0.788  -0.923
N8    1.880   0.126   -1.752
C9    1.179   -0.066  -2.912
O10   1.308   0.326   -4.034
C11   0.213   -1.033  -2.194
N12   -1.177  -0.550  -2.046
O13   -2.016  -1.388  -1.751
O14   -1.373  0.648   -2.173
C15   0.192   1.158   0.411
C16   -0.449  1.658   1.535
H17   -0.937  -1.251  3.221
H18   0.217   -2.135  1.220
H19   1.637   -1.696  -0.656
H20   2.771   0.568   -1.589
H21   0.177   -2.052  -2.558
H22   0.496   1.827   -0.380
H23   -0.642  2.716   1.631

Angles: N1–C2–C3 180°, C2–C3–C4 120°, C2–C3–C16 120°, C4–C3–C16 120°, C3–C4–C5 119°, C4–C5–C6 121°, C5–C6–C7 119°, C5–C6–C15 120°, C7–C6–C15 122°, C6–C7–N8 117°, C6–C7–C11 118°, N8–C7–C11 87°, C7–N8–C9 97°, N8–C9–O10 134°, N8–C9–C11 91°, O10–C9–C11 135°, C7–C11–C9 86°, C7–C11–N12 113°, C9–C11–N12 115°, C11–N12–O13 116°, C11–N12–O14 117°, O13–N12–O14 126°, C6–C15–C16 120°, C3–C16–C15 120°

**FCBCc1ccccc1**

atom  x (Å)   y (Å)   z (Å)
F1    2.161   0.639   -2.144
C2    1.716   -0.686  -2.071
B3    1.491   -1.205  -0.613
C4    1.620   -0.283  0.634
C5    0.163   0.142   0.698
C6    -0.756  -0.581  1.463
C7    -2.096  -0.215  1.494
C8    -2.542  0.868   0.744
C9    -1.639  1.581   -0.038
C10   -0.298  1.217   -0.066
H11   2.463   -1.311  -2.571
H12   0.802   -0.761  -2.667
H13   1.120   -2.334  -0.502
H14   2.258   0.584   0.477
H15   1.897   -0.797  1.551
H16   -0.411  -1.423  2.048
H17   -2.792  -0.776  2.101
H18   -3.584  1.152   0.767
H19   -1.979  2.422   -0.627
H20   0.404   1.767   -0.679

Angles: F1–C2–B3 114°, C2–B3–C4 123°, B3–C4–C5 97°, C4–C5–C6 121°, C4–C5–C10 121°, C6–C5–C10 119°, C5–C6–C7 121°, C6–C7–C8 120°, C7–C8–C9 120°, C8–C9–C10 120°, C5–C10–C9 121°